Geometry of CCO[C@H]1CCC[C@@H]2CCCC[C@@H]2CN1, C13H25NO (calculated, isolated molecules, Å, at the energy minimum):

Rotational constants (GHz): 0.888, 0.442, 0.343

40
CCO[C@H]1CCC[C@@H]2CCCC[C@@H]2CN1
C 2.4099 0.8980 0.1348
H -1.5080 0.3309 -3.3453
H -2.6272 0.7454 -0.2449
H -1.3542 -0.7287 -4.7544
H 0.2242 1.9557 1.6702
C 0.0923 -1.0912 -3.2085
H 3.2492 0.0534 -1.6571
C 1.7725 0.5166 1.4795
H 1.9480 -1.9602 -1.8377
C -1.9980 1.0035 0.6107
C 1.5101 -1.0963 -1.3211
H 2.2877 1.0396 2.2888
C 0.2886 0.8610 1.5984
H 0.7954 -1.6181 -3.8642
H -3.6107 0.9077 2.0383
H 0.4588 -2.6138 -0.4790
H 0.3227 0.5809 3.7312
C -2.6187 0.4740 1.9018
H -1.3118 -1.0497 -0.8503
H -0.1729 1.0230 -0.4889
H -2.7622 -0.6072 1.8332
H 3.3740 1.3749 0.3190
N 0.6518 -1.6445 -0.2770
C 2.6831 -0.2858 -0.7870
C -0.5676 0.4950 0.3795
C -0.3081 0.2970 2.8854
C -1.7348 0.7900 3.1039
H 3.3168 -0.9936 -0.2469
C -0.7986 -0.1687 -4.0034
H -1.0803 -1.5569 0.8131
H -0.2023 0.5906 -4.5058
H -1.7136 1.8738 3.2552
C -0.6246 -0.9841 0.0044
H -2.1566 0.3526 4.0105
H -0.5051 -1.8481 -2.6894
H 1.9122 -0.5504 1.6554
H -1.9684 2.0958 0.6604
O 0.8160 -0.3116 -2.2748
H -0.2928 -0.7966 2.8417
H 1.8038 1.6461 -0.3800